**Computed vibrations (gas phase, harmonic)**

C(=N/c1cccc2c1CCCCC2)/c1cnc2c(c1)NCCC2, C20H23N3:

Vibrational wavenumbers, cm⁻¹: 6, 30, 37, 74, 91, 107, 116, 141, 167, 196, 234, 260, 276, 306, 315, 339, 350, 372, 398, 411, 420, 453, 460, 476, 493, 502, 520, 542, 556, 564, 600, 632, 660, 672, 693, 742, 744, 757, 788, 789, 802, 838, 847, 861, 884, 897, 902, 907, 910, 922, 945, 972, 978, 981, 983, 984, 1010, 1041, 1047, 1094, 1101, 1103, 1118, 1125, 1159, 1178, 1184, 1200, 1203, 1220, 1222, 1234, 1238, 1258, 1268, 1272, 1279, 1286, 1300, 1309, 1326, 1331, 1371, 1371, 1372, 1379, 1380, 1385, 1394, 1401, 1416, 1453, 1476, 1482, 1485, 1487, 1489, 1494, 1494, 1498, 1502, 1506, 1520, 1543, 1606, 1626, 1636, 1644, 1688, 2973, 3010, 3013, 3016, 3020, 3031, 3032, 3052, 3061, 3065, 3078, 3080, 3095, 3099, 3100, 3107, 3112, 3162, 3172, 3187, 3200, 3202, 3591
Zero-point energy: 248.1 kcal/mol
Entropy at 298.15 K (vibrations below 60 cm^-1 counted as 60): 581.5 J/(mol K)
Rotational constants (GHz): 0.381, 0.211, 0.189

C(=N\c1cccc2c1CCCCC2)/c1cnc2c(c1)NCCC2, C20H23N3:

Vibrational wavenumbers, cm⁻¹: 20, 27, 42, 64, 96, 100, 114, 153, 162, 202, 210, 240, 260, 297, 308, 325, 340, 372, 374, 408, 428, 439, 463, 477, 496, 502, 516, 521, 552, 574, 603, 614, 644, 666, 703, 735, 744, 757, 791, 792, 805, 832, 848, 872, 884, 898, 904, 910, 913, 923, 952, 978, 981, 982, 992, 994, 1014, 1043, 1049, 1095, 1100, 1107, 1119, 1121, 1161, 1181, 1194, 1201, 1208, 1213, 1222, 1229, 1234, 1261, 1268, 1272, 1286, 1290, 1300, 1311, 1318, 1333, 1368, 1371, 1372, 1379, 1379, 1385, 1394, 1396, 1402, 1440, 1476, 1483, 1487, 1487, 1489, 1495, 1496, 1499, 1504, 1506, 1521, 1547, 1608, 1629, 1636, 1650, 1679, 2976, 3010, 3017, 3019, 3023, 3025, 3032, 3033, 3051, 3062, 3068, 3073, 3080, 3095, 3100, 3107, 3111, 3162, 3172, 3180, 3183, 3200, 3603
Zero-point energy: 247.9 kcal/mol
Entropy at 298.15 K (vibrations below 60 cm^-1 counted as 60): 589.5 J/(mol K)
Rotational constants (GHz): 0.614, 0.102, 0.094

C/C(=C\Br)C(C)(C)C, C7H13Br:

Vibrational wavenumbers, cm⁻¹: 54, 99, 148, 193, 229, 239, 274, 302, 318, 337, 371, 385, 451, 497, 550, 721, 746, 810, 870, 946, 955, 962, 1007, 1037, 1061, 1066, 1138, 1244, 1253, 1276, 1330, 1398, 1402, 1416, 1430, 1482, 1490, 1493, 1496, 1501, 1514, 1515, 1530, 1662, 3030, 3031, 3035, 3044, 3105, 3106, 3111, 3112, 3113, 3119, 3122, 3146, 3252
Zero-point energy: 115.1 kcal/mol
Entropy at 298.15 K (vibrations below 60 cm^-1 counted as 60): 416.7 J/(mol K)
Rotational constants (GHz): 2.920, 0.620, 0.577

CC(C)[C@@H]1CCC[C@H](C2CC2)O1, C11H20O:

Vibrational wavenumbers, cm⁻¹: 52, 62, 112, 118, 140, 196, 225, 243, 256, 292, 323, 373, 393, 418, 446, 470, 493, 553, 560, 778, 829, 833, 846, 874, 890, 923, 932, 935, 938, 962, 976, 996, 1010, 1050, 1072, 1076, 1102, 1114, 1128, 1138, 1146, 1179, 1200, 1201, 1212, 1223, 1230, 1250, 1286, 1308, 1312, 1339, 1350, 1365, 1380, 1385, 1398, 1404, 1411, 1421, 1456, 1475, 1478, 1485, 1495, 1499, 1502, 1512, 1522, 1523, 2926, 2938, 3020, 3026, 3027, 3030, 3032, 3034, 3078, 3086, 3094, 3096, 3103, 3122, 3139, 3142, 3147, 3165, 3228, 3242
Zero-point energy: 184.1 kcal/mol
Entropy at 298.15 K (vibrations below 60 cm^-1 counted as 60): 460.5 J/(mol K)
Rotational constants (GHz): 1.480, 0.599, 0.449

FC(F)C1CCOCC1, C6H10F2O:

Vibrational wavenumbers, cm⁻¹: 81, 119, 170, 242, 292, 346, 428, 448, 477, 500, 594, 604, 831, 849, 907, 934, 1006, 1007, 1040, 1086, 1106, 1138, 1151, 1182, 1197, 1204, 1275, 1279, 1306, 1329, 1343, 1383, 1389, 1397, 1399, 1427, 1449, 1480, 1495, 1504, 1514, 2980, 2983, 3030, 3035, 3041, 3080, 3100, 3103, 3113, 3115
Zero-point energy: 100.8 kcal/mol
Entropy at 298.15 K (vibrations below 60 cm^-1 counted as 60): 372.9 J/(mol K)
Rotational constants (GHz): 3.241, 1.038, 0.830

N#C[C@@H](F)COc1ccccc1, C9H8FNO:

Vibrational wavenumbers, cm⁻¹: 34, 52, 82, 134, 176, 224, 240, 287, 389, 418, 451, 513, 564, 578, 602, 623, 702, 764, 823, 831, 900, 929, 979, 990, 1000, 1015, 1046, 1101, 1113, 1133, 1142, 1172, 1197, 1274, 1282, 1314, 1333, 1361, 1381, 1440, 1493, 1505, 1536, 1640, 1654, 2302, 3020, 3074, 3097, 3188, 3195, 3208, 3214, 3219
Zero-point energy: 95.7 kcal/mol
Entropy at 298.15 K (vibrations below 60 cm^-1 counted as 60): 430.3 J/(mol K)
Rotational constants (GHz): 2.795, 0.403, 0.364